Horse cut from silver chloride, Ag25Cl25, computed

Root-mean-square spreads of the atoms along three axes (Å): as cut 7.3 × 3.3 × 1.8, relaxed 5.2 × 2.2 × 2.1

Energy released: 16.2 eV, ±2%